**Calculated conformers of O=C1OC[C@@H](Oc2ccccc2)[C@@H]1C1CC1 (gas phase, atoms numbered as in the SMILES, hydrogens last, from a machine-learned potential, ±0.1 kcal/mol)**

conformer: shape | energy above the lowest (kcal/mol)
1: C4-C5-O6-C7 -173°; C5-O6-C7-C8 -179°; C5-C13-C14-C15 -158° | 0.00
2: C4-C5-O6-C7 -75°; C5-O6-C7-C8 178°; C5-C13-C14-C15 -84° | 0.36
3: C4-C5-O6-C7 -174°; C5-O6-C7-C8 6°; C5-C13-C14-C15 100° | 0.37
4: C4-C5-O6-C7 -80°; C5-O6-C7-C8 4°; C5-C13-C14-C15 -159° | 1.44
5: C4-C5-O6-C7 -79°; C5-O6-C7-C8 1°; C5-C13-C14-C15 31° | 1.82